**Tautomers (calculated, gas phase, 298.15 K, ±0.5 kcal/mol)**

| tautomer A | tautomer B | ΔH (A to B) (kcal/mol) | ΔG (A to B) (kcal/mol) |
| --- | --- | --- | --- |
| CC(=C(O)O)c1ccc(F)cc1 | CC(C(=O)O)c1ccc(F)cc1 | -21.9 | -21.5 |
| CC(=C(O)O)c1ccc(N)cc1 | CC(C(=O)O)c1ccc(N)cc1 | -21.9 | -21.5 |
| CC(=C(O)O)c1ccc([N+](=O)[O-])cc1 | CC(C(=O)O)c1ccc([N+](=O)[O-])cc1 | -21.3 | -21.1 |
| CC(=C(O)O)c1ccco1 | CC(C(=O)O)c1ccco1 | -15.7 | -16.0 |
| CC(=C(O)O)c1cccs1 | CC(C(=O)O)c1cccs1 | -19.4 | -19.3 |
| CC(=C(O)O)c1ccncc1 | CC(C(=O)O)c1ccncc1 | -21.2 | -21.0 |
| CC(C(=O)O)=C1C=CNC=C1 | CC(C(=O)O)c1ccncc1 | -12.9 | -12.9 |
| CC(C)(C)CC(C(=O)O)=C(O)O | CC(C)(C)CC(C(=O)O)C(=O)O | -5.3 | -6.7 |
| CC(C)C(CBr)=C(O)O | CC(C)C(CBr)C(=O)O | -21.3 | -21.4 |
| CC(C)CC(CCl)=C(O)O | CC(C)CC(CCl)C(=O)O | -21.9 | -21.9 |
| CC(C)CC=C(O)O | CC(C)CCC(=O)O | -25.3 | -24.7 |
| CC(CC#N)=C(O)O | CC(CC#N)C(=O)O | -24.8 | -23.9 |
| CC(C=C(O)O)C(=O)O | CC(CC(=O)O)C(=O)O | -22.6 | -23.3 |
| CC(CC(=O)O)=C(O)O | CC(CC(=O)O)C(=O)O | -22.1 | -22.4 |
| CC(C=C(O)O)=C(O)O | CC(CC(=O)O)C(=O)O | -45.1 | -44.7 |